Computed conformers (gas phase, atoms numbered as in the SMILES, hydrogens last, from a machine-learned potential, ±0.1 kcal/mol):

**C[C@@H](CN)c1ccc(N)cc1**

| conformer | shape | energy above the lowest (kcal/mol) |
| --- | --- | --- |
| 1 | C1-C2-C3-N4 -174°; C2-C3-N4-H18 -62°; C1-C2-C5-C6 -57°; C7-C8-N9-H22 157° | 0.00 |
| 2 | C1-C2-C3-N4 -178°; C2-C3-N4-H18 -56°; C1-C2-C5-C6 118°; C7-C8-N9-H22 -27° | 0.10 |
| 3 | C1-C2-C3-N4 66°; C2-C3-N4-H18 56°; C1-C2-C5-C6 -31°; C7-C8-N9-H22 156° | 0.86 |
| 4 | C1-C2-C3-N4 -61°; C2-C3-N4-H18 -169°; C1-C2-C5-C6 126°; C7-C8-N9-H22 -155° | 1.20 |
| 5 | C1-C2-C3-N4 -173°; C2-C3-N4-H18 -176°; C1-C2-C5-C6 118°; C7-C8-N9-H22 28° | 2.16 |

**C[C@@H](CN)c1ccco1**

| conformer | shape | energy above the lowest (kcal/mol) |
| --- | --- | --- |
| 1 | C1-C2-C3-N4 -174°; C2-C3-N4-H16 -61°; C1-C2-C5-C6 124° | 0.00 |
| 2 | C1-C2-C3-N4 62°; C2-C3-N4-H16 66°; C1-C2-C5-C6 -11° | 0.23 |
| 3 | C1-C2-C3-N4 -66°; C2-C3-N4-H16 170°; C1-C2-C5-C6 -10° | 0.75 |
| 4 | C1-C2-C3-N4 -62°; C2-C3-N4-H16 62°; C1-C2-C5-C6 120° | 1.19 |
| 5 | C1-C2-C3-N4 -175°; C2-C3-N4-H16 179°; C1-C2-C5-C6 -59° | 1.45 |

**CC[C@@H](CN)CC(C)C**

| conformer | shape | energy above the lowest (kcal/mol) |
| --- | --- | --- |
| 1 | C1-C2-C3-C4 54°; C2-C3-C4-N5 57°; C3-C4-N5-H18 71°; C2-C3-C6-C7 61°; C3-C6-C7-C8 179° | 0.00 |
| 2 | C1-C2-C3-C4 63°; C2-C3-C4-N5 -176°; C3-C4-N5-H18 57°; C2-C3-C6-C7 59°; C3-C6-C7-C8 178° | 0.41 |
| 3 | C1-C2-C3-C4 176°; C2-C3-C4-N5 -170°; C3-C4-N5-H18 -59°; C2-C3-C6-C7 101°; C3-C6-C7-C8 -167° | 1.10 |
| 4 | C1-C2-C3-C4 165°; C2-C3-C4-N5 -178°; C3-C4-N5-H18 175°; C2-C3-C6-C7 139°; C3-C6-C7-C8 -72° | 1.18 |
| 5 | C1-C2-C3-C4 -77°; C2-C3-C4-N5 70°; C3-C4-N5-H18 69°; C2-C3-C6-C7 57°; C3-C6-C7-C8 -178° | 1.59 |

**CC[C@@H](CN)C[C@@H]1CO1**

| conformer | shape | energy above the lowest (kcal/mol) |
| --- | --- | --- |
| 1 | C1-C2-C3-C4 62°; C2-C3-C4-N5 65°; C3-C4-N5-H18 -161°; C2-C3-C6-C7 -179°; C3-C6-C7-C8 152° | 0.00 |
| 2 | C1-C2-C3-C4 175°; C2-C3-C4-N5 68°; C3-C4-N5-H18 -159°; C2-C3-C6-C7 -178°; C3-C6-C7-C8 152°; hydrogen bond N5-H···O9 2.29 Å | 0.26 |
| 3 | C1-C2-C3-C4 67°; C2-C3-C4-N5 -163°; C3-C4-N5-H18 160°; C2-C3-C6-C7 176°; C3-C6-C7-C8 157°; hydrogen bond N5-H···O9 2.08 Å | 1.35 |
| 4 | C1-C2-C3-C4 174°; C2-C3-C4-N5 -180°; C3-C4-N5-H18 65°; C2-C3-C6-C7 -61°; C3-C6-C7-C8 149° | 1.40 |
| 5 | C1-C2-C3-C4 58°; C2-C3-C4-N5 60°; C3-C4-N5-H18 -74°; C2-C3-C6-C7 67°; C3-C6-C7-C8 141° | 1.86 |